Calculated deprotonation enthalpies (gas phase, 298.15 K, ±0.02 eV):

O=C(O)c1ncccc1O:

ion formed: atom; deprotonation enthalpy (eV)
O=C([O-])c1ncccc1O: O; 14.404
O=C(O)c1ncccc1[O-]: O; 14.838

CC(=O)c1cccc2ccc(C(C)(C)C)cc12:

[CH2-]C(=O)c1cccc2ccc(C(C)(C)C)cc12: C; 15.576

CC(=O)Nc1ccc(N(C)C)cc1:

CC(=O)[N-]c1ccc(N(C)C)cc1: N; 15.184
[CH2-]C(=O)Nc1ccc(N(C)C)cc1: C; 16.014